Bond strengths (calculated, gas phase, 298.15 K, some bonds left out, ±0.02 eV):

[N-]=[N+]=NCC(=O)NCc1ccccc1

bond  radicals formed                        bond dissociation enthalpy (eV)
C-N   [N]=[N+]=[N-] + [CH2]C(=O)NCc1ccccc1   2.971
C-C   [CH2]N=[N+]=[N-] + O=[C]NCc1ccccc1     3.444
C-N   [N-]=[N+]=NC[C]=O + [NH]Cc1ccccc1      4.298
C-N   [N-]=[N+]=NCC([NH])=O + [CH2]c1ccccc1  3.737
C-C   [CH2]NC(=O)CN=[N+]=[N-] + [c]1ccccc1   4.168
C-H   [N-]=[N+]=N[CH]C(=O)NCc1ccccc1 + [H]   3.743
N-H   [N-]=[N+]=NCC(=O)[N]Cc1ccccc1 + [H]    4.770
C-H   [N-]=[N+]=NCC(=O)N[CH]c1ccccc1 + [H]   3.573
C-H   [N-]=[N+]=NCC(=O)NCc1[c]cccc1 + [H]    4.877
C-H   [N-]=[N+]=NCC(=O)NCc1c[c]ccc1 + [H]    4.882
C-H   [N-]=[N+]=NCC(=O)NCc1cc[c]cc1 + [H]    4.893

C=CC(C)CF

bond  radicals formed      bond dissociation enthalpy (eV)
C-C   [CH]=C + C[CH]CF     4.314
C-C   C=C[CH]CF + [CH3]    3.278
C-C   C=C[CH]C + [CH2]F    3.303
C-F   [CH2]C(C)C=C + [F]   4.916
C-H   [CH]=CC(C)CF + [H]   4.816
C-H   C=[C]C(C)CF + [H]    4.683
C-H   C=C[C](C)CF + [H]    3.647
C-H   [CH2]C(C=C)CF + [H]  4.431
C-H   C=CC(C)[CH]F + [H]   4.334

CC(=O)CO[N+](=O)[O-]

bond  radicals formed                 bond dissociation enthalpy (eV)
C-C   [CH3] + O=[C]CO[N+](=O)[O-]     3.735
C-C   C[C]=O + [CH2]O[N+](=O)[O-]     3.521
C-O   [CH2]C(C)=O + [O][N+](=O)[O-]   3.233
C-H   [CH2]C(=O)CO[N+](=O)[O-] + [H]  4.171
N-O   CC(=O)C[O] + O=[N+][O-]         1.711